Conformers, calculated (isolated molecules, atoms numbered as in the SMILES, hydrogens last, machine-learned potential, ±0.4 kJ/mol)

**CC(=O)NCOCOCS**

| conformer | shape | ΔE (kJ/mol) |
| --- | --- | --- |
| 1 | C1-C2-N4-C5 169°; C2-N4-C5-O6 -79°; N4-C5-O6-C7 171°; C5-O6-C7-O8 -64°; O6-C7-O8-C9 -55° | 0.00 |
| 2 | C1-C2-N4-C5 -174°; C2-N4-C5-O6 91°; N4-C5-O6-C7 80°; C5-O6-C7-O8 -70°; O6-C7-O8-C9 -61° | 1.73 |
| 3 | C1-C2-N4-C5 173°; C2-N4-C5-O6 -76°; N4-C5-O6-C7 118°; C5-O6-C7-O8 70°; O6-C7-O8-C9 69° | 4.68 |
| 4 | C1-C2-N4-C5 -176°; C2-N4-C5-O6 99°; N4-C5-O6-C7 80°; C5-O6-C7-O8 -68°; O6-C7-O8-C9 -70° | 7.06 |
| 5 | C1-C2-N4-C5 -14°; C2-N4-C5-O6 -73°; N4-C5-O6-C7 179°; C5-O6-C7-O8 68°; O6-C7-O8-C9 69° | 18.02 |

**CC(=O)NCOCOCS(C)(=O)=O**

| conformer | shape | ΔE (kJ/mol) |
| --- | --- | --- |
| 1 | C1-C2-N4-C5 -171°; C2-N4-C5-O6 100°; N4-C5-O6-C7 -71°; C5-O6-C7-O8 162°; O6-C7-O8-C9 -95°; hydrogen bond N4-H···O12 2.18 Å | 0.00 |
| 2 | C1-C2-N4-C5 -177°; C2-N4-C5-O6 95°; N4-C5-O6-C7 82°; C5-O6-C7-O8 -69°; O6-C7-O8-C9 -67° | 3.28 |
| 3 | C1-C2-N4-C5 -176°; C2-N4-C5-O6 94°; N4-C5-O6-C7 92°; C5-O6-C7-O8 -65°; O6-C7-O8-C9 -63°; hydrogen bond N4-H···O13 2.10 Å | 3.66 |
| 4 | C1-C2-N4-C5 21°; C2-N4-C5-O6 71°; N4-C5-O6-C7 81°; C5-O6-C7-O8 -124°; O6-C7-O8-C9 60°; hydrogen bond N4-H···O13 2.05 Å | 4.12 |
| 5 | C1-C2-N4-C5 26°; C2-N4-C5-O6 64°; N4-C5-O6-C7 82°; C5-O6-C7-O8 -63°; O6-C7-O8-C9 -66° | 13.54 |

**CC(=O)NCOCOC[N+](=O)[O-]**

| conformer | shape | ΔE (kJ/mol) |
| --- | --- | --- |
| 1 | C1-C2-N4-C5 -172°; C2-N4-C5-O6 94°; N4-C5-O6-C7 -58°; C5-O6-C7-O8 90°; O6-C7-O8-C9 66°; hydrogen bond N4-H···O11 2.15 Å | 0.00 |
| 2 | C1-C2-N4-C5 -179°; C2-N4-C5-O6 96°; N4-C5-O6-C7 88°; C5-O6-C7-O8 -68°; O6-C7-O8-C9 -64°; hydrogen bond N4-H···O11 2.16 Å | 10.82 |
| 3 | C1-C2-N4-C5 -16°; C2-N4-C5-O6 -79°; N4-C5-O6-C7 -176°; C5-O6-C7-O8 -72°; O6-C7-O8-C9 -70° | 19.09 |

**CC(=O)NCOCOCc1ccc(F)cc1**

| conformer | shape | ΔE (kJ/mol) |
| --- | --- | --- |
| 1 | C1-C2-N4-C5 -18°; C2-N4-C5-O6 -72°; N4-C5-O6-C7 -87°; C5-O6-C7-O8 61°; O6-C7-O8-C9 70° | 0.00 |
| 2 | C1-C2-N4-C5 169°; C2-N4-C5-O6 -89°; N4-C5-O6-C7 -154°; C5-O6-C7-O8 70°; O6-C7-O8-C9 63° | 2.97 |
| 3 | C1-C2-N4-C5 -177°; C2-N4-C5-O6 104°; N4-C5-O6-C7 -78°; C5-O6-C7-O8 -75°; O6-C7-O8-C9 120° | 6.73 |
| 4 | C1-C2-N4-C5 11°; C2-N4-C5-O6 70°; N4-C5-O6-C7 63°; C5-O6-C7-O8 61°; O6-C7-O8-C9 64° | 8.82 |
| 5 | C1-C2-N4-C5 -16°; C2-N4-C5-O6 -81°; N4-C5-O6-C7 178°; C5-O6-C7-O8 -71°; O6-C7-O8-C9 -71° | 13.28 |

**CC(=O)NCOCOCc1ccc(N)cc1**

| conformer | shape | ΔE (kJ/mol) |
| --- | --- | --- |
| 1 | C1-C2-N4-C5 20°; C2-N4-C5-O6 70°; N4-C5-O6-C7 86°; C5-O6-C7-O8 -62°; O6-C7-O8-C9 -68° | 0.00 |
| 2 | C1-C2-N4-C5 -176°; C2-N4-C5-O6 103°; N4-C5-O6-C7 -69°; C5-O6-C7-O8 165°; O6-C7-O8-C9 -55° | 0.52 |
| 3 | C1-C2-N4-C5 -162°; C2-N4-C5-O6 88°; N4-C5-O6-C7 -71°; C5-O6-C7-O8 83°; O6-C7-O8-C9 -167° | 3.83 |
| 4 | C1-C2-N4-C5 11°; C2-N4-C5-O6 70°; N4-C5-O6-C7 62°; C5-O6-C7-O8 60°; O6-C7-O8-C9 66° | 4.07 |
| 5 | C1-C2-N4-C5 172°; C2-N4-C5-O6 -78°; N4-C5-O6-C7 111°; C5-O6-C7-O8 100°; O6-C7-O8-C9 -82° | 8.57 |

**CC(=O)NCOCOCc1cccs1**

| conformer | shape | ΔE (kJ/mol) |
| --- | --- | --- |
| 1 | C1-C2-N4-C5 176°; C2-N4-C5-O6 -94°; N4-C5-O6-C7 -83°; C5-O6-C7-O8 63°; O6-C7-O8-C9 66° | 0.00 |
| 2 | C1-C2-N4-C5 179°; C2-N4-C5-O6 -99°; N4-C5-O6-C7 -80°; C5-O6-C7-O8 66°; O6-C7-O8-C9 68° | 0.16 |
| 3 | C1-C2-N4-C5 -172°; C2-N4-C5-O6 81°; N4-C5-O6-C7 -152°; C5-O6-C7-O8 -67°; O6-C7-O8-C9 -65° | 8.36 |
| 4 | C1-C2-N4-C5 -174°; C2-N4-C5-O6 86°; N4-C5-O6-C7 -162°; C5-O6-C7-O8 125°; O6-C7-O8-C9 -67° | 8.39 |
| 5 | C1-C2-N4-C5 172°; C2-N4-C5-O6 -82°; N4-C5-O6-C7 157°; C5-O6-C7-O8 67°; O6-C7-O8-C9 66° | 12.08 |